Computed geometry (isolated molecules, Å, at the energy minimum)

23
C8H9NO5
C 2.30 1.24 0.25
C -0.63 1.26 0.45
N -0.04 -4.80 -0.02
O 1.86 0.40 -0.50
C -0.74 -3.94 -0.35
H 0.22 2.56 -1.01
O -1.48 0.89 -0.55
O 3.53 1.19 0.76
H 1.46 2.39 1.80
C 1.53 2.45 0.72
H -2.62 -3.03 -0.44
C -1.60 -2.83 -0.76
O -0.56 0.70 1.51
O -3.09 -0.52 -1.08
H -1.11 -1.55 0.92
H -1.62 -2.78 -1.85
H -0.40 3.36 0.44
C -1.11 -1.51 -0.17
H 3.94 0.38 0.43
H -0.09 -1.29 -0.47
C -2.01 -0.39 -0.61
C 0.16 2.49 0.08
H 2.11 3.34 0.48
SMILES: N#CCCC(=O)OC(=O)CCC(=O)O